# Calculated conformers (gas phase, atoms numbered as in the SMILES, hydrogens last, from a machine-learned potential, ±0.1 kcal/mol)

## CC(C)(C)c1ccc2nncnc2c1

conformer	shape	energy above the lowest (kcal/mol)
1	C1-C2-C5-C6 180°	0.00
2	C1-C2-C5-C6 -1°	1.04

## CC(C)(C)c1ccc2nnoc2c1OC(F)(F)F

conformer	shape	energy above the lowest (kcal/mol)
1	C1-C2-C5-C6 -1°; C12-C13-O14-C15 56°; C13-O14-C15-F16 -94°	0.00
2	C1-C2-C5-C6 -170°; C12-C13-O14-C15 -82°; C13-O14-C15-F16 -175°	1.26

## CC(C)(C)c1ccc2nonc2c1

conformer	shape	energy above the lowest (kcal/mol)
1	C1-C2-C5-C6 -60°	0.00
2	C1-C2-C5-C6 0°	1.78

## CC(C)(C)c1cccc(C#C[C@H]2CCCSC2)c1

conformer	shape	energy above the lowest (kcal/mol)
1	C1-C2-C5-C6 0°; C11 on C12 equatorial	0.00
2	C1-C2-C5-C6 -119°; C11 on C12 equatorial	0.04
3	C1-C2-C5-C6 0°	5.24
4	C1-C2-C5-C6 0°	5.31
5	C1-C2-C5-C6 0°	5.95

## CC(C)(C)c1cccc(C#N)c1C#N

conformer	shape	energy above the lowest (kcal/mol)
1	C1-C2-C5-C6 0°	0.00
2	C1-C2-C5-C6 180°	2.98

## CC(C)(C)c1cccc(C(=O)N(C(N)=O)[C@H]2C[C@H]3CSC[C@H]3N2)c1

conformer	shape	energy above the lowest (kcal/mol)
1	C1-C2-C5-C6 -61°; C8-C9-C10-O11 -135°; C9-C10-N12-C13 -160°; C10-N12-C13-N14 -13°; N12-C13-N14-H37 2°; hydrogen bond N14-H···O11 1.82 Å; hydrogen bond N23-H···O15 2.12 Å	0.00
2	C1-C2-C5-C6 1°; C8-C9-C10-O11 -135°; C9-C10-N12-C13 -160°; C10-N12-C13-N14 -13°; N12-C13-N14-H37 1°; hydrogen bond N14-H···O11 1.83 Å; hydrogen bond N23-H···O15 2.13 Å	0.01
3	C1-C2-C5-C6 -119°; C8-C9-C10-O11 -139°; C9-C10-N12-C13 32°; C10-N12-C13-N14 89°; N12-C13-N14-H37 167°; hydrogen bond N14-H···N23 2.10 Å	1.89
4	C1-C2-C5-C6 -59°; C8-C9-C10-O11 135°; C9-C10-N12-C13 148°; C10-N12-C13-N14 9°; N12-C13-N14-H37 12°; hydrogen bond N14-H···O11 1.87 Å	2.52
5	C1-C2-C5-C6 0°; C8-C9-C10-O11 -36°; C9-C10-N12-C13 -33°; C10-N12-C13-N14 -27°; N12-C13-N14-H37 168°; hydrogen bond N23-H···O15 2.12 Å	5.11